**Computed conformers (isolated molecules, atoms numbered as in the SMILES, hydrogens last, machine-learned potential, ±0.1 kcal/mol)**

**C[Si](C)(CB(O)O)n1cnnc1Cl**

conformer,shape,ΔE (kcal/mol)
1,C1-Si2-C4-B5 67°; Si2-C4-B5-O6 86°; C4-B5-O6-H22 -177°; C4-B5-O7-H23 -4°; C1-Si2-N8-C9 -2°,0.00
2,C1-Si2-C4-B5 -157°; Si2-C4-B5-O6 104°; C4-B5-O6-H22 -173°; C4-B5-O7-H23 178°; C1-Si2-N8-C9 -126°,0.83
3,C1-Si2-C4-B5 -165°; Si2-C4-B5-O6 90°; C4-B5-O6-H22 -175°; C4-B5-O7-H23 178°; C1-Si2-N8-C9 18°,1.76
4,C1-Si2-C4-B5 52°; Si2-C4-B5-O6 74°; C4-B5-O6-H22 180°; C4-B5-O7-H23 178°; C1-Si2-N8-C9 -121°,1.98
5,C1-Si2-C4-B5 -65°; Si2-C4-B5-O6 -177°; C4-B5-O6-H22 -180°; C4-B5-O7-H23 180°; C1-Si2-N8-C9 -1°,3.01

**C[Si](C)(CBr)/C(=C(/NN)c1nncn1C(F)F)c1cn[nH]n1**

conformer,shape,ΔE (kcal/mol)
1,C1-Si2-C4-Br5 64°; C1-Si2-C6-C7 30°; C6-C7-N8-N9 -137°; C7-N8-N9-H32 29°; C6-C7-C10-N11 59°; hydrogen bond N8-H···N22 2.01 Å,0.00
2,C1-Si2-C4-Br5 176°; C1-Si2-C6-C7 -86°; C6-C7-N8-N9 -136°; C7-N8-N9-H32 28°; C6-C7-C10-N11 57°,0.39
3,C1-Si2-C4-Br5 64°; C1-Si2-C6-C7 33°; C6-C7-N8-N9 -143°; C7-N8-N9-H32 29°; C6-C7-C10-N11 68°,1.48
4,C1-Si2-C4-Br5 -60°; C1-Si2-C6-C7 38°; C6-C7-N8-N9 -138°; C7-N8-N9-H32 28°; C6-C7-C10-N11 61°,2.88
5,C1-Si2-C4-Br5 -167°; C1-Si2-C6-C7 40°; C6-C7-N8-N9 -142°; C7-N8-N9-H32 -154°; C6-C7-C10-N11 53°,3.06

**C[Si](C)(CBr)/C(=C(\NN)c1nncn1C(F)F)c1cn[nH]n1**

conformer,shape,ΔE (kcal/mol)
1,C1-Si2-C4-Br5 65°; C1-Si2-C6-C7 -158°; C6-C7-N8-N9 -31°; C7-N8-N9-H32 144°; C6-C7-C10-N11 131°,0.00
2,C1-Si2-C4-Br5 -59°; C1-Si2-C6-C7 31°; C6-C7-N8-N9 -178°; C7-N8-N9-H32 -42°; C6-C7-C10-N11 -122°; hydrogen bond N9-H···N11 2.29 Å,0.53
3,C1-Si2-C4-Br5 -61°; C1-Si2-C6-C7 61°; C6-C7-N8-N9 151°; C7-N8-N9-H32 87°; C6-C7-C10-N11 126°,1.40
4,C1-Si2-C4-Br5 -65°; C1-Si2-C6-C7 155°; C6-C7-N8-N9 30°; C7-N8-N9-H32 103°; C6-C7-C10-N11 122°,1.95
5,C1-Si2-C4-Br5 -59°; C1-Si2-C6-C7 -52°; C6-C7-N8-N9 131°; C7-N8-N9-H32 -25°; C6-C7-C10-N11 -59°,3.06

**C[Si](C)(CC#N)[C@@H]1C[C@H](N)[C@@H](Br)N1**

conformer,shape,ΔE (kcal/mol)
1,C1-Si2-C4-C5 -59°; C1-Si2-C7-C8 177°; C8-C9-N10-H26 -64°,0.00
2,C1-Si2-C4-C5 69°; C1-Si2-C7-C8 68°; C8-C9-N10-H26 68°,0.29
3,C1-Si2-C4-C5 -61°; C1-Si2-C7-C8 -61°; C8-C9-N10-H26 69°,1.05
4,C1-Si2-C4-C5 -173°; C1-Si2-C7-C8 -55°; C8-C9-N10-H26 -175°,3.97
5,C1-Si2-C4-C5 79°; C1-Si2-C7-C8 -32°; C8-C9-N10-H26 -52°,4.76

**C[Si](C)(CC#N)[C@@H]1C[C@H](N)[C@H](Br)N1**

conformer,shape,ΔE (kcal/mol)
1,C1-Si2-C4-C5 175°; C1-Si2-C7-C8 8°; C8-C9-N10-H26 -69°,0.00
2,C1-Si2-C4-C5 -54°; C1-Si2-C7-C8 -152°; C8-C9-N10-H26 172°,0.41
3,C1-Si2-C4-C5 167°; C1-Si2-C7-C8 169°; C8-C9-N10-H26 177°,1.52
4,C1-Si2-C4-C5 -64°; C1-Si2-C7-C8 57°; C8-C9-N10-H26 -68°,2.22
5,C1-Si2-C4-C5 157°; C1-Si2-C7-C8 41°; C8-C9-N10-H26 -60°,3.06

**C[Si](C)(CC#N)c1cccc(OC(F)(F)F)c1**

conformer,shape,ΔE (kcal/mol)
1,C1-Si2-C4-C5 -55°; C1-Si2-C7-C8 48°; C10-C11-O12-C13 177°; C11-O12-C13-F14 -179°,0.00
2,C1-Si2-C4-C5 -176°; C1-Si2-C7-C8 172°; C10-C11-O12-C13 -2°; C11-O12-C13-F14 61°,0.17
3,C1-Si2-C4-C5 61°; C1-Si2-C7-C8 15°; C10-C11-O12-C13 178°; C11-O12-C13-F14 -60°,0.29
4,C1-Si2-C4-C5 60°; C1-Si2-C7-C8 36°; C10-C11-O12-C13 178°; C11-O12-C13-F14 -179°,0.33
5,C1-Si2-C4-C5 59°; C1-Si2-C7-C8 37°; C10-C11-O12-C13 -2°; C11-O12-C13-F14 62°,0.44